# Computed geometry (isolated molecules, Å, at the energy minimum)

## C/C(=C\c1nnn[nH]1)c1ccc2c(C(F)F)cc(NN)cc2c1, C15H14F2N6

Rotational constants (GHz): 0.502, 0.101, 0.086

37
C15H14F2N6
C -1.87 -0.72 -2.57
H 2.83 0.19 2.05
N 1.55 -4.03 -3.41
C 2.49 1.22 1.93
C 0.08 -0.71 -1.12
H -3.20 0.92 -3.08
C 0.30 1.70 3.06
H 1.63 -2.12 -1.65
H 2.94 1.81 2.71
N 0.05 2.65 5.31
C -0.02 -2.23 -3.00
H 2.83 1.56 0.95
C 0.84 2.21 4.31
N 2.03 2.85 5.98
H 1.44 -4.25 -2.42
N 2.09 2.33 4.73
H -1.82 -2.07 -4.20
H -0.78 1.66 3.03
C 0.99 1.27 1.99
C 0.65 -1.74 -1.91
C 0.24 0.78 0.81
H 1.76 -0.61 0.23
F -4.14 -0.45 -2.00
C -1.30 -1.70 -3.33
C -3.21 -0.16 -2.95
C -1.73 0.83 -0.61
C 0.78 -0.20 0.00
N 0.81 3.05 6.34
C -1.03 1.30 0.47
N 0.50 -3.21 -3.85
H -1.45 2.11 1.06
H -0.20 -3.75 -4.33
F -3.66 -0.71 -4.11
H -2.70 1.24 -0.83
H 2.42 -3.53 -3.52
H -0.95 2.70 5.36
C -1.19 -0.19 -1.43

## C/C(=C/n1nnnc1F)c1nnnc2nn([C@@H](N)CP(C)C)nc12, C11H15FN11P

Rotational constants (GHz): 0.294, 0.193, 0.160

39
C11H15FN11P
N 0.13 2.57 1.62
N -3.76 1.74 -1.59
H -4.20 2.61 2.17
H 2.50 -3.96 0.69
C 1.86 -1.51 -0.64
H -3.93 0.91 2.44
H 2.65 1.00 -0.98
H 1.40 -1.01 -2.70
C 1.33 2.00 1.76
N -2.91 1.16 -2.37
F 1.57 1.12 2.70
H 1.37 -3.20 1.83
N 1.43 3.28 0.11
C -1.73 0.80 -1.83
N -0.15 0.53 -0.28
H 2.85 -1.92 -0.86
N 0.17 0.05 -1.47
C 1.53 -0.52 -1.74
N 2.53 0.49 -1.84
C -3.48 1.89 2.55
H 0.58 -4.88 -1.80
C -2.22 1.98 1.74
C 1.11 -3.93 -1.87
N 2.16 2.41 0.86
H -1.01 2.50 3.40
H 1.92 -0.98 0.31
C -1.38 1.03 -0.50
C -1.07 2.33 2.33
P 0.61 -2.87 -0.45
N -3.50 1.99 -0.27
C -2.34 1.68 0.30
H 2.33 1.15 -2.58
C 1.45 -3.77 0.91
H 0.94 -4.73 1.07
H -3.28 2.09 3.60
H 0.82 -3.46 -2.81
N -0.71 0.17 -2.45
H 2.19 -4.12 -1.88
N 0.22 3.39 0.55